Reaction energies, computed (gas phase, 298.15 K, ±4 kJ/mol)

reaction	type	reaction enthalpy (kJ/mol)
CCCc1ccc2cc(C(C)=O)oc2c1 ⇌ CC(=O)c1cc2ccc(C3CC3)cc2o1 + hydrogen, [H][H]	reverse of the opening of the three-membered ring with hydrogen	149
CC(=O)c1cc2c(Cl)cc(C3CC3)cc2o1 + hydrogen chloride, Cl ⇌ CC(=O)c1cc2ccc(C3CC3)cc2o1 + chlorine, ClCl	reverse of the chlorination of the aromatic ring	123
acetaldehyde, CC=O + Cc1cc2ccc(C3CC3)cc2o1 ⇌ CC(=O)c1cc2ccc(C3CC3)cc2o1 + methane, C	reverse of the exchange of groups with methane	-35
CC(=O)c1cc2c([N+](=O)[O-])cc(C3CC3)cc2o1 + water, O ⇌ CC(=O)c1cc2ccc(C3CC3)cc2o1 + nitric acid, O[N+](=O)[O-]	reverse of the nitration of the aromatic ring with nitric acid	124
CC(=O)c1cc2ccc(C3CC3Cl)cc2o1 + hydrogen chloride, Cl ⇌ CC(=O)c1cc2ccc(C3CC3)cc2o1 + chlorine, ClCl	reverse of the chlorination of a saturated carbon	115
CC(=NO)c1cc2ccc(C3CC3)cc2o1 + water, O ⇌ CC(=O)c1cc2ccc(C3CC3)cc2o1 + hydroxylamine, NO	reverse of the oxime formation	42
CC(=O)c1cc2cc([N+](=O)[O-])c(C3CC3)cc2o1 + water, O ⇌ CC(=O)c1cc2ccc(C3CC3)cc2o1 + nitric acid, O[N+](=O)[O-]	reverse of the nitration of the aromatic ring with nitric acid	113
CC(=O)c1cc2cc(Cl)c(C3CC3)cc2o1 + hydrogen chloride, Cl ⇌ CC(=O)c1cc2ccc(C3CC3)cc2o1 + chlorine, ClCl	reverse of the chlorination of the aromatic ring	118